**Conformers, computed (gas phase, atoms numbered as in the SMILES, hydrogens last, machine-learned potential, ±0.004 eV)**

**O=C(NCn1nnnc1S)Nc1ccccc1**

conformer: shape, energy above the lowest (eV)
1: O1-C2-N3-C4 16°; C2-N3-C4-N5 78°; N3-C4-N5-N6 75°; N8-C9-S10-H21 -143°; O1-C2-N11-C12 -178°, 0.000
2: O1-C2-N3-C4 11°; C2-N3-C4-N5 78°; N3-C4-N5-N6 74°; N8-C9-S10-H21 -143°; O1-C2-N11-C12 1°, 0.038
3: O1-C2-N3-C4 11°; C2-N3-C4-N5 80°; N3-C4-N5-N6 75°; N8-C9-S10-H21 -145°; O1-C2-N11-C12 -2°, 0.039
4: O1-C2-N3-C4 -11°; C2-N3-C4-N5 -72°; N3-C4-N5-N6 -74°; N8-C9-S10-H21 -29°; O1-C2-N11-C12 2°, 0.104

**O=C(Nc1nccs1)NC1CCCCC1**

1: O1-C2-N3-C4 -178°; C2-N3-C4-N5 -1°; O1-C2-N9-C10 4°; C2-N9-C10-C11 81°; N9 on C10 equatorial; hydrogen bond N9-H···N5 1.97 Å, 0.000
2: O1-C2-N3-C4 -180°; C2-N3-C4-N5 0°; O1-C2-N9-C10 0°; C2-N9-C10-C11 -63°; N9 on C10 equatorial; hydrogen bond N9-H···N5 1.94 Å, 0.065
3: O1-C2-N3-C4 -2°; C2-N3-C4-N5 -177°; O1-C2-N9-C10 -11°; C2-N9-C10-C11 -75°; N9 on C10 equatorial, 0.083
4: O1-C2-N3-C4 0°; C2-N3-C4-N5 179°; O1-C2-N9-C10 7°; C2-N9-C10-C11 74°; N9 on C10 axial, 0.127
5: O1-C2-N3-C4 1°; C2-N3-C4-N5 179°; O1-C2-N9-C10 -164°; C2-N9-C10-C11 68°; N9 on C10 equatorial, 0.127